# Computed conformers (gas phase, atoms numbered as in the SMILES, hydrogens last, ±0.4 kJ/mol)

## CC(=O)[C@@H]1CCC[C@@H]2CCNC[C@H]2[C@@H]1C

{"conformer": "1", "shape": "C1-C2-C4-C5 -150°; C7 on C8 equatorial; C14 on C13 equatorial", "energy_above_the_lowest_kj_per_mol": 0.0}
{"conformer": "2", "shape": "C1-C2-C4-C5 -57°; C7 on C8 equatorial; C14 on C13 equatorial", "energy_above_the_lowest_kj_per_mol": 3.3}
{"conformer": "3", "shape": "C1-C2-C4-C5 -173°; C7 on C8 equatorial; C14 on C13 equatorial", "energy_above_the_lowest_kj_per_mol": 5.3}
{"conformer": "4", "shape": "C1-C2-C4-C5 -150°; C7 on C8 equatorial; C14 on C13 equatorial", "energy_above_the_lowest_kj_per_mol": 8.1}

## CC(=O)[C@@H]1CCC[C@@H]2CCNC[C@H]2[C@H]1C

{"conformer": "1", "shape": "C1-C2-C4-C5 -144°; C7 on C8 equatorial; C14 on C13 equatorial", "energy_above_the_lowest_kj_per_mol": 0.0}
{"conformer": "2", "shape": "C1-C2-C4-C5 -88°; C7 on C8 equatorial; C14 on C13 equatorial", "energy_above_the_lowest_kj_per_mol": 0.0}
{"conformer": "3", "shape": "C1-C2-C4-C5 44°; C7 on C8 equatorial; C14 on C13 equatorial", "energy_above_the_lowest_kj_per_mol": 3.4}
{"conformer": "4", "shape": "C1-C2-C4-C5 47°; C7 on C8 equatorial; C14 on C13 equatorial", "energy_above_the_lowest_kj_per_mol": 6.6}
{"conformer": "5", "shape": "C1-C2-C4-C5 65°; C7 on C8 equatorial; C14 on C13 equatorial", "energy_above_the_lowest_kj_per_mol": 6.7}

## CC(=O)[C@@H]1CCC[C@@H]2COCCC[C@H]21

{"conformer": "1", "shape": "C1-C2-C4-C5 -97°; C2 on C4 equatorial; C9 on C8 equatorial; C13 on C14 equatorial", "energy_above_the_lowest_kj_per_mol": 0.0}
{"conformer": "2", "shape": "C1-C2-C4-C5 72°; C2 on C4 equatorial; C9 on C8 equatorial; C13 on C14 equatorial", "energy_above_the_lowest_kj_per_mol": 3.9}
{"conformer": "3", "shape": "C1-C2-C4-C5 -89°; C2 on C4 equatorial; C9 on C8 equatorial; C13 on C14 equatorial", "energy_above_the_lowest_kj_per_mol": 4.5}
{"conformer": "4", "shape": "C1-C2-C4-C5 67°; C2 on C4 equatorial; C9 on C8 equatorial; C13 on C14 equatorial", "energy_above_the_lowest_kj_per_mol": 7.0}
{"conformer": "5", "shape": "C1-C2-C4-C5 -92°; C2 on C4 equatorial; C9 on C8 equatorial; C13 on C14 equatorial", "energy_above_the_lowest_kj_per_mol": 11.4}

## CC(=O)[C@@H]1CCC[C@H]2COCCC[C@@H]21

{"conformer": "1", "shape": "C1-C2-C4-C5 -53°; C2 on C4 axial; C9 on C8 equatorial; C13 on C14 equatorial", "energy_above_the_lowest_kj_per_mol": 0.0}
{"conformer": "2", "shape": "C1-C2-C4-C5 -124°; C2 on C4 axial; C9 on C8 equatorial; C13 on C14 equatorial", "energy_above_the_lowest_kj_per_mol": 0.8}
{"conformer": "3", "shape": "C1-C2-C4-C5 -91°; C2 on C4 axial; C9 on C8 equatorial; C13 on C14 equatorial", "energy_above_the_lowest_kj_per_mol": 2.4}
{"conformer": "4", "shape": "C1-C2-C4-C5 40°; C2 on C4 axial; C9 on C8 equatorial; C13 on C14 equatorial", "energy_above_the_lowest_kj_per_mol": 10.3}
{"conformer": "5", "shape": "C1-C2-C4-C5 27°; C2 on C4 axial; C9 on C8 equatorial; C13 on C14 equatorial", "energy_above_the_lowest_kj_per_mol": 13.1}